## Electron affinities of radicals (computed, isolated molecules, 298.15 K, ±3 kJ/mol)

radical: anion | electron affinity (kJ/mol)
- COC(=O)c1cccc([N]C(=O)CC(=O)O)c1: COC(=O)c1cccc([N-]C(=O)CC(=O)O)c1 | 359.5
- COC(=O)c1cccc(NC(=O)[CH]C(=O)O)c1: COC(=O)c1cccc(NC(=O)[CH-]C(=O)O)c1 | 317.0
- COC(=O)c1cccc(NC(=O)CC([O])=O)c1: COC(=O)c1cccc(NC(=O)CC(=O)[O-])c1 | 429.3
- COC(=O)c1cccc([N]C(=O)CC(C)(C)C)c1: COC(=O)c1cccc([N-]C(=O)CC(C)(C)C)c1 | 287.5
- COC(=O)c1cccc(NC(=O)[CH]C(C)(C)C)c1: COC(=O)c1cccc(NC(=O)[CH-]C(C)(C)C)c1 | 196.3
- COC(=O)c1cccc([N]C(=O)CC(C)C)c1: COC(=O)c1cccc([N-]C(=O)CC(C)C)c1 | 284.1
- COC(=O)c1cccc(NC(=O)[CH]C(C)C)c1: COC(=O)c1cccc(NC(=O)[CH-]C(C)C)c1 | 191.5
- COC(=O)c1cccc([N]C(=O)CC(F)(F)F)c1: COC(=O)c1cccc([N-]C(=O)CC(F)(F)F)c1 | 318.4
- COC(=O)c1cccc(NC(=O)[CH]C(F)(F)F)c1: COC(=O)c1cccc(NC(=O)[CH-]C(F)(F)F)c1 | 279.9
- COC(=O)c1cccc([N]C(=O)CC=O)c1: COC(=O)c1cccc([N-]C(=O)CC=O)c1 | 318.4
- COC(=O)c1cccc(NC(=O)[CH]C=O)c1: COC(=O)c1cccc(NC(=O)[CH-]C=O)c1 | 319.4
- COC(=O)c1cccc([N]C(=O)CCO)c1: COC(=O)c1cccc([N-]C(=O)CCO)c1 | 311.2
- COC(=O)c1cccc(NC(=O)[CH]CO)c1: COC(=O)c1cccc(NC(=O)[CH-]CO)c1 | 219.1